# Geometry (computed, isolated molecules, Å, at the energy minimum)

## CCc1cc([C@H]2CO2)[nH]n1, C7H10N2O

Rotational constants (GHz): 4.485, 0.670, 0.629

20
C7H10N2O
H -1.1945 1.3908 -1.7411
O -3.3307 0.2045 -1.1631
H 2.6335 -1.8997 0.5741
C 1.0683 0.3304 0.0461
C -3.5570 0.6903 0.1636
H 2.6012 0.4328 1.5101
C -2.5415 -0.3346 -0.0980
H 3.0797 -1.2500 -1.0007
H -3.2319 1.7078 0.3387
N -0.6574 0.9376 -1.0244
C -1.1115 0.0093 -0.1571
H -4.5049 0.4014 0.5978
C 3.1431 -1.0774 0.0728
H 4.1923 -1.1023 0.3632
C -0.0174 -0.4160 0.5624
H 3.0272 1.0755 -0.0675
N 0.6697 1.1449 -0.9267
H -2.7725 -1.3598 0.1623
C 2.5073 0.2622 0.4364
H -0.0030 -1.1478 1.3511

## NCc1nc(N)cc(S)n1, C5H8N4S

Rotational constants (GHz): 1.246, 1.035, 0.572

18
C5H8N4S
C 0.3786 0.3541 -0.5012
N 1.3756 -0.8730 2.6235
N 0.0703 1.9004 -2.4661
N 1.1172 0.1597 0.5909
H 1.6481 0.5825 -2.1696
N -0.8230 -0.1623 -0.7532
S -2.9083 -1.6644 -0.0742
H 2.1561 -0.2526 2.7420
H 0.9394 -1.2193 3.4568
C -1.3254 -0.9563 0.2015
C -0.6569 -1.2367 1.3777
H -3.0539 -1.0913 -1.2729
H -0.6016 1.2280 -2.8133
C 0.5992 -0.6407 1.5282
C 0.9935 1.2242 -1.5750
H 1.6384 1.9522 -1.0877
H -0.4698 2.5772 -1.9426
H -1.0777 -1.8816 2.1349

## COC[C@H](N)CS, C4H11NOS

Rotational constants (GHz): 4.966, 0.951, 0.883

18
C4H11NOS
H -0.8055 3.0552 -0.5966
H -2.2222 2.2683 -1.3283
H 1.9668 -1.3075 -1.1799
H -0.4237 0.8514 1.4432
H 0.8067 1.6629 0.4433
H -0.7290 -1.6048 1.2984
H -0.8809 -1.5870 -0.4563
H 1.5368 -0.5666 1.0871
C 0.0850 0.8398 0.4712
H 0.9180 -0.1865 -1.7292
C -0.1676 -1.6416 0.3652
S 0.6196 -3.2651 0.2029
C -1.5166 2.2292 -0.5039
H -2.0592 2.3374 0.4399
O -0.8582 0.9858 -0.5696
H 1.3534 -3.1957 1.3199
N 1.5607 -0.4025 -0.9767
C 0.8159 -0.4726 0.2696

## N#CCCC(=O)O/N=C\c1ccco1, C9H8N2O3

Rotational constants (GHz): 2.427, 0.251, 0.228

22
C9H8N2O3
C -0.4813 1.4496 -0.5067
O 1.8647 -3.0545 1.3346
H 2.4228 0.1248 0.7873
C 2.4686 -0.9162 1.0445
H -1.9571 0.5075 -1.7157
H 4.5433 -1.2537 1.8327
O 0.1845 0.3558 -0.0324
N -4.9591 2.3057 -2.1852
H -0.4510 -2.7343 0.4708
N -0.5981 -0.8199 -0.0245
H -2.4910 0.8775 -0.1067
H -1.8821 2.9795 -2.2651
C 0.0915 -1.7983 0.4375
C -2.4698 2.6019 -1.4309
H -2.4186 3.3512 -0.6435
H 3.6189 -3.8095 2.1088
O 0.1192 2.4848 -0.5454
C -1.9108 1.2699 -0.9401
C -3.8608 2.4527 -1.8561
C 3.5690 -1.6365 1.5884
C 1.4516 -1.8202 0.9065
C 3.1456 -2.9180 1.7412

## CS[C@H]1C=CCC[C@H]1C=O, C8H12OS

Rotational constants (GHz): 1.351, 1.165, 0.805

22
C8H12OS
O 1.2775 2.7176 -0.1887
C -0.2032 -1.6583 0.6502
C -0.4362 -1.9478 -0.6327
H -2.2343 0.2566 0.6205
C 0.0065 -1.0792 -1.7726
H 0.8220 0.9006 -2.0953
H -0.5624 -2.3174 1.4306
H -0.7656 -1.0638 -2.5433
H 2.2283 1.7393 1.2855
H 0.8901 -1.5236 -2.2415
C -1.8520 1.0963 1.1979
S -0.4793 0.5713 2.2394
C 1.5918 1.7025 0.3841
C 0.3145 0.3391 -1.3124
H -0.6137 0.8685 -1.1063
C 0.5396 -0.4442 1.1090
H -2.6288 1.4424 1.8755
H -0.9613 -2.8645 -0.8720
H 1.3317 -0.7576 1.7949
H 2.1150 -0.2107 -0.3008
H -1.5626 1.9128 0.5410
C 1.1826 0.3203 -0.0632